Calculated forces (eV/Å, ±0.009) and positions (Å), distorted molecules. Atoms in the order of the SMILES, hydrogens last

COc1ccc([C@H]2COOO2)cc1

Energy above the relaxed shape: 0.492 eV

C1: force (0.133, -0.369, -0.231); at (2.915, -1.690, -2.392)
O2: force (0.773, -0.854, -0.996); at (1.554, -1.314, -2.518)
C3: force (-3.093, 0.874, -0.807); at (0.977, -0.855, -1.422)
C4: force (1.279, -0.677, 0.136); at (-0.429, -0.527, -1.570)
C5: force (-1.233, -0.304, -3.086); at (-1.128, -0.034, -0.475)
C6: force (2.106, 0.492, 3.267); at (-0.525, 0.208, 0.704)
C7: force (-2.379, -0.095, -2.882); at (-1.256, 0.786, 1.905)
C8: force (0.421, -1.234, -1.021); at (-2.004, 2.146, 1.612)
O9: force (0.252, 0.800, -0.998); at (-3.384, 1.837, 1.721)
O10: force (-0.993, -0.161, 1.631); at (-3.354, 0.804, 2.657)
O11: force (1.189, -0.876, -0.457); at (-2.409, -0.063, 2.141)
C12: force (-0.114, -0.727, -1.665); at (0.839, -0.081, 0.851)
C13: force (-0.222, 0.845, 2.564); at (1.589, -0.625, -0.244)
H14: force (-0.121, 0.214, 0.351); at (3.220, -2.093, -3.366)
H15: force (-0.207, 0.228, -0.257); at (3.069, -2.461, -1.618)
H16: force (0.254, 0.096, -0.047); at (3.506, -0.817, -2.136)
H17: force (0.194, 0.285, 0.732); at (-0.892, -0.752, -2.545)
H18: force (0.019, -0.027, 0.328); at (-2.175, 0.195, -0.648)
H19: force (1.237, 0.134, 1.643); at (-0.673, 0.842, 2.758)
H20: force (-0.171, -0.070, 0.025); at (-1.803, 2.505, 0.604)
H21: force (0.319, 1.260, 1.239); at (-1.707, 2.857, 2.314)
H22: force (0.009, 0.245, 0.496); at (1.363, 0.034, 1.775)
H23: force (0.346, -0.078, 0.035); at (2.623, -0.842, -0.083)

Nc1ccc([C@H]2O[C@@H]2N)cc1

Energy above the relaxed shape: 0.262 eV

N1: force (-0.020, -0.042, -0.009); at (-1.277, -3.677, 0.384)
C2: force (0.015, 0.033, 0.018); at (-0.960, -2.325, 0.233)
C3: force (-0.016, -0.032, -0.048); at (-1.221, -1.661, -0.966)
C4: force (-0.021, -0.156, 0.055); at (-0.852, -0.333, -1.128)
C5: force (-0.230, 0.966, -0.712); at (-0.206, 0.361, -0.109)
C6: force (3.330, -3.029, 4.495); at (0.167, 1.812, -0.370)
O7: force (-0.137, 0.054, -0.812); at (0.461, 2.555, 0.874)
C8: force (-1.245, 0.082, -0.441); at (1.555, 2.249, -0.011)
N9: force (0.152, 0.104, 0.103); at (2.162, 3.282, -0.756)
C10: force (0.091, 0.288, -0.013); at (0.048, -0.302, 1.091)
C11: force (-0.004, -0.029, -0.062); at (-0.323, -1.626, 1.262)
H12: force (0.009, 0.006, 0.009); at (-2.032, -3.992, -0.203)
H13: force (0.001, 0.010, -0.003); at (-1.415, -3.965, 1.338)
H14: force (0.000, -0.008, 0.002); at (-1.717, -2.188, -1.771)
H15: force (-0.007, -0.010, 0.004); at (-1.073, 0.168, -2.063)
H16: force (-1.818, 1.870, -2.467); at (-0.334, 2.304, -1.083)
H17: force (-0.120, -0.132, -0.117); at (2.265, 1.546, 0.411)
H18: force (0.013, 0.025, -0.017); at (2.833, 3.790, -0.197)
H19: force (0.016, -0.002, 0.016); at (1.472, 3.937, -1.097)
H20: force (-0.016, -0.012, 0.002); at (0.522, 0.239, 1.899)
H21: force (0.008, 0.013, -0.003); at (-0.121, -2.127, 2.200)